Relaxed molecules: computed positions (nm); atoms in the order of the SMILES, hydrogens last

atom x y z
C1 -0.0211 0.2994 -0.0695
C2 -0.0381 0.2354 0.0314
C3 -0.0549 0.1546 0.1521
C4 0.0327 0.0293 0.1483
C5 -0.0106 -0.0664 0.0397
N6 -0.1348 -0.0915 0.0272
C7 -0.1789 -0.1822 -0.0780
C8 0.0953 -0.1245 -0.0476
C9 0.1932 -0.0362 -0.1123
O10 0.2301 -0.1160 -0.0004
H11 -0.0079 0.3572 -0.1574
H12 -0.0293 0.2147 0.2393
H13 -0.1593 0.1248 0.1610
H14 0.1373 0.0563 0.1350
H15 0.0255 -0.0225 0.2440
H16 -0.1371 -0.2823 -0.0656
H17 -0.1513 -0.1454 -0.1770
H18 -0.2871 -0.1902 -0.0737
H19 0.0723 -0.2182 -0.0966
H20 0.1874 0.0703 -0.0932
H21 0.2366 -0.0664 -0.2068

SMILES: C#CCC/C(=N/C)[C@H]1CO1

---

atom x y z
O1 -0.1913 0.1656 0.0961
C2 -0.0982 0.1085 0.0570
C3 0.0065 0.0439 0.0073
O4 0.1312 0.1040 0.0140
C5 -0.0090 -0.0881 -0.0563
F6 0.0468 -0.1880 0.0242
H7 0.1827 0.0577 0.0806
H8 -0.1138 -0.1127 -0.0722
H9 0.0451 -0.0910 -0.1508

SMILES: O=C=C(O)CF

---

atom x y z
C1 0.1846 0.0956 0.2582
S2 0.0334 0.1290 0.1679
O3 -0.0785 0.0787 0.2521
C4 0.0612 0.0073 0.0375
C5 -0.0642 -0.0100 -0.0473
N6 -0.1598 -0.0933 0.0240
C7 -0.0274 -0.0791 -0.1758
C8 -0.0892 -0.0410 -0.3025
O9 0.0441 0.0004 -0.2702
H10 0.1845 0.1603 0.3455
H11 0.2703 0.1180 0.1949
H12 0.1844 -0.0089 0.2887
H13 0.0888 -0.0877 0.0836
H14 0.1433 0.0459 -0.0233
H15 -0.1020 0.0899 -0.0736
H16 -0.2479 -0.0959 -0.0256
H17 -0.1767 -0.0544 0.1162
H18 0.0095 -0.1806 -0.1644
H19 -0.0963 -0.1130 -0.3828
H20 -0.1622 0.0391 -0.3032

SMILES: C[S@](=O)C[C@H](N)[C@H]1CO1

---

atom x y z
O1 0.1412 0.0921 0.2017
C2 0.0788 0.1574 0.1218
C3 0.0074 0.0964 0.0037
C4 0.0398 0.1734 -0.1235
O5 0.0497 0.2919 -0.1356
O6 0.0590 0.0867 -0.2250
C7 0.0315 -0.0476 -0.1821
C8 0.0436 -0.0472 -0.0293
C9 -0.0436 -0.1526 0.0327
C10 -0.1132 -0.1337 0.1594
O11 -0.1836 -0.1242 0.0346
H12 0.0700 0.2668 0.1303
H13 -0.1005 0.1071 0.0198
H14 0.1029 -0.1129 -0.2315
H15 -0.0697 -0.0735 -0.2130
H16 0.1471 -0.0654 0.0004
H17 -0.0204 -0.2544 0.0031
H18 -0.1014 -0.0403 0.2128
H19 -0.1387 -0.2198 0.2195

SMILES: O=C[C@H]1C(=O)OC[C@@H]1[C@H]1CO1

---

atom x y z
N1 0.3501 0.2715 0.2497
C2 0.2452 0.2449 0.2090
C3 0.1142 0.2080 0.1556
C4 0.1225 0.0777 0.0771
C5 -0.0114 0.0376 0.0207
O6 -0.1112 0.1072 0.0404
C7 -0.0178 -0.0851 -0.0569
C8 -0.1361 -0.1244 -0.1090
O9 -0.2506 -0.0603 -0.0963
C10 -0.1509 -0.2509 -0.1908
F11 -0.0347 -0.3147 -0.2026
F12 -0.1952 -0.2225 -0.3131
F13 -0.2379 -0.3338 -0.1337
H14 0.0777 0.2885 0.0921
H15 0.0437 0.1984 0.2380
H16 0.1933 0.0865 -0.0056
H17 0.1592 -0.0036 0.1399
H18 0.0704 -0.1447 -0.0729
H19 -0.2308 0.0198 -0.0418

SMILES: N#CCCC(=O)/C=C(\O)C(F)(F)F

---

atom x y z
N1 -0.0642 -0.0059 0.1494
C2 0.0375 -0.0582 0.0917
N3 0.1212 -0.1508 0.1476
C4 0.0759 -0.0158 -0.0477
C5 0.0107 0.1135 -0.0969
C6 -0.1313 0.0965 -0.1486
O7 -0.1594 0.1115 -0.2648
O8 -0.2235 0.0644 -0.0579
H9 -0.0799 -0.0427 0.2427
H10 0.0898 -0.2011 0.2287
H11 0.1853 -0.1996 0.0879
H12 0.1844 -0.0033 -0.0493
H13 0.0534 -0.0982 -0.1159
H14 0.0108 0.1868 -0.0161
H15 0.0683 0.1530 -0.1799
H16 -0.1790 0.0499 0.0291

SMILES: N=C(N)CCC(=O)O

---

atom x y z
F1 0.0749 -0.4478 -0.0572
C2 0.0311 -0.4231 0.0725
C3 0.0337 -0.2776 0.0992
C4 -0.0576 -0.1892 0.1418
C5 0.0388 -0.0719 0.1422
C6 0.0069 0.0431 0.0514
C7 -0.0327 0.0202 -0.0806
C8 -0.0611 0.1261 -0.1656
C9 -0.0504 0.2568 -0.1189
C10 -0.0867 0.3710 -0.2087
F11 -0.0188 0.4822 -0.1787
F12 -0.2171 0.4018 -0.1993
F13 -0.0631 0.3433 -0.3373
C14 -0.0116 0.2813 0.0121
C15 0.0169 0.1746 0.0965
C16 0.1452 -0.1756 0.0904
H17 0.0979 -0.4772 0.1396
H18 -0.0698 -0.4629 0.0821
H19 -0.1624 -0.1964 0.1677
H20 0.0624 -0.0349 0.2421
H21 -0.0413 -0.0814 -0.1168
H22 -0.0909 0.1076 -0.2677
H23 -0.0032 0.3829 0.0478
H24 0.0474 0.1937 0.1985
H25 0.1814 -0.1549 -0.0101
H26 0.2300 -0.1915 0.1572

SMILES: FCC1=C[C@H](c2ccc(C(F)(F)F)cc2)C1

---

atom x y z
C1 -0.2117 -0.0042 0.4216
C2 -0.1143 -0.0308 0.3109
O3 0.0057 -0.0279 0.3207
O4 -0.1786 -0.0577 0.1954
C5 -0.0938 -0.0851 0.0832
C6 -0.0411 0.0439 0.0220
C7 -0.1557 0.1259 -0.0328
O8 -0.2520 0.0810 -0.0892
O9 -0.1361 0.2576 -0.0144
C10 0.0574 0.0117 -0.0883
C11 0.0143 -0.0421 -0.2097
C12 0.1061 -0.0756 -0.3082
C13 0.2424 -0.0558 -0.2856
C14 0.3376 -0.0902 -0.3872
N15 0.4144 -0.1179 -0.4693
C16 0.2863 -0.0024 -0.1644
C17 0.1938 0.0310 -0.0666
H18 -0.2862 -0.0833 0.4254
H19 -0.1583 0.0027 0.5156
H20 -0.2637 0.0893 0.4017
H21 -0.0105 -0.1475 0.1146
H22 -0.1566 -0.1379 0.0119
H23 0.0100 0.1016 0.0987
H24 -0.2109 0.3027 -0.0559
H25 -0.0913 -0.0566 -0.2276
H26 0.0729 -0.1169 -0.4023
H27 0.3919 0.0126 -0.1475
H28 0.2275 0.0722 0.0275

SMILES: CC(=O)OC[C@H](C(=O)O)c1ccc(C#N)cc1